Conformers (calculated, gas phase, atoms numbered as in the SMILES, hydrogens last, from a machine-learned potential, ±0.1 kcal/mol)

CN(/C=C\[S@@](C)=O)COc1ccccc1:

| conformer | shape | energy above the lowest (kcal/mol) |
| --- | --- | --- |
| 1 | C1-N2-C3-C4 0°; C3-C4-S5-C6 173°; C1-N2-C8-O9 67°; N2-C8-O9-C10 71°; C8-O9-C10-C11 -94° | 0.00 |
| 2 | C1-N2-C3-C4 -3°; C3-C4-S5-C6 169°; C1-N2-C8-O9 95°; N2-C8-O9-C10 -63°; C8-O9-C10-C11 94° | 0.66 |
| 3 | C1-N2-C3-C4 12°; C3-C4-S5-C6 131°; C1-N2-C8-O9 70°; N2-C8-O9-C10 -175°; C8-O9-C10-C11 -5° | 1.66 |
| 4 | C1-N2-C3-C4 13°; C3-C4-S5-C6 146°; C1-N2-C8-O9 70°; N2-C8-O9-C10 -176°; C8-O9-C10-C11 176° | 1.68 |

CN(/C=C/[S@@](C)=O)CP(C)C:

| conformer | shape | energy above the lowest (kcal/mol) |
| --- | --- | --- |
| 1 | C1-N2-C3-C4 5°; C3-C4-S5-C6 -111°; C1-N2-C8-P9 66°; N2-C8-P9-C10 176° | 0.00 |
| 2 | C1-N2-C3-C4 -6°; C3-C4-S5-C6 -118°; C1-N2-C8-P9 -66°; N2-C8-P9-C10 -74° | 0.15 |
| 3 | C1-N2-C3-C4 4°; C3-C4-S5-C6 135°; C1-N2-C8-P9 66°; N2-C8-P9-C10 174° | 0.59 |
| 4 | C1-N2-C3-C4 171°; C3-C4-S5-C6 -115°; C1-N2-C8-P9 84°; N2-C8-P9-C10 176° | 1.46 |

CN(/C=C\[S@@](C)=O)CP(C)C:

| conformer | shape | energy above the lowest (kcal/mol) |
| --- | --- | --- |
| 1 | C1-N2-C3-C4 -17°; C3-C4-S5-C6 -166°; C1-N2-C8-P9 88°; N2-C8-P9-C10 -48° | 0.00 |
| 2 | C1-N2-C3-C4 -7°; C3-C4-S5-C6 -177°; C1-N2-C8-P9 62°; N2-C8-P9-C10 62° | 0.35 |
| 3 | C1-N2-C3-C4 166°; C3-C4-S5-C6 128°; C1-N2-C8-P9 122°; N2-C8-P9-C10 176° | 0.50 |
| 4 | C1-N2-C3-C4 9°; C3-C4-S5-C6 156°; C1-N2-C8-P9 -91°; N2-C8-P9-C10 -53° | 0.73 |

CN(/C=C/[S@@](C)=O)Cc1ccc(C(F)(F)F)cc1:

| conformer | shape | energy above the lowest (kcal/mol) |
| --- | --- | --- |
| 1 | C1-N2-C3-C4 7°; C3-C4-S5-C6 -111°; C1-N2-C8-C9 62°; N2-C8-C9-C10 64°; C11-C12-C13-F14 -155° | 0.00 |
| 2 | C1-N2-C3-C4 6°; C3-C4-S5-C6 -112°; C1-N2-C8-C9 61°; N2-C8-C9-C10 49°; C11-C12-C13-F14 -44° | 0.12 |
| 3 | C1-N2-C3-C4 -6°; C3-C4-S5-C6 133°; C1-N2-C8-C9 -61°; N2-C8-C9-C10 134°; C11-C12-C13-F14 75° | 0.54 |
| 4 | C1-N2-C3-C4 154°; C3-C4-S5-C6 -113°; C1-N2-C8-C9 144°; N2-C8-C9-C10 -26°; C11-C12-C13-F14 91° | 0.64 |
| 5 | C1-N2-C3-C4 163°; C3-C4-S5-C6 -113°; C1-N2-C8-C9 -77°; N2-C8-C9-C10 163°; C11-C12-C13-F14 116° | 1.10 |

CN(/C=C\[S@@](C)=O)Cc1ccc(C(F)(F)F)cc1:

| conformer | shape | energy above the lowest (kcal/mol) |
| --- | --- | --- |
| 1 | C1-N2-C3-C4 -8°; C3-C4-S5-C6 -173°; C1-N2-C8-C9 70°; N2-C8-C9-C10 -162°; C11-C12-C13-F14 90° | 0.00 |
| 2 | C1-N2-C3-C4 -8°; C3-C4-S5-C6 -173°; C1-N2-C8-C9 70°; N2-C8-C9-C10 -161°; C11-C12-C13-F14 103° | 0.02 |
| 3 | C1-N2-C3-C4 -172°; C3-C4-S5-C6 168°; C1-N2-C8-C9 88°; N2-C8-C9-C10 0°; C11-C12-C13-F14 18° | 0.78 |
| 4 | C1-N2-C3-C4 2°; C3-C4-S5-C6 160°; C1-N2-C8-C9 -68°; N2-C8-C9-C10 144°; C11-C12-C13-F14 -15° | 0.94 |
| 5 | C1-N2-C3-C4 159°; C3-C4-S5-C6 123°; C1-N2-C8-C9 134°; N2-C8-C9-C10 157°; C11-C12-C13-F14 35° | 1.12 |

CN(/C=C/[S@@](C)=O)Cc1ccccc1:

| conformer | shape | energy above the lowest (kcal/mol) |
| --- | --- | --- |
| 1 | C1-N2-C3-C4 6°; C3-C4-S5-C6 -112°; C1-N2-C8-C9 61°; N2-C8-C9-C10 48° | 0.00 |
| 2 | C1-N2-C3-C4 -8°; C3-C4-S5-C6 -121°; C1-N2-C8-C9 -60°; N2-C8-C9-C10 -62° | 0.00 |
| 3 | C1-N2-C3-C4 -6°; C3-C4-S5-C6 133°; C1-N2-C8-C9 -60°; N2-C8-C9-C10 131° | 0.14 |
| 4 | C1-N2-C3-C4 5°; C3-C4-S5-C6 135°; C1-N2-C8-C9 62°; N2-C8-C9-C10 40° | 0.47 |
| 5 | C1-N2-C3-C4 153°; C3-C4-S5-C6 -113°; C1-N2-C8-C9 146°; N2-C8-C9-C10 -33° | 0.73 |